**Bond dissociation enthalpies of Cc1ccc(CP)cc1 (computed, gas phase, 298.15 K, ±2 kJ/mol)**

bond: radicals formed | bond dissociation enthalpy (kJ/mol)
C-H: Cc1c[c]c(CP)cc1 + [H] | 471
C-H: Cc1[c]cc(CP)cc1 + [H] | 470
C-C: [CH3] + PCc1cc[c]cc1 | 433
C-C: Cc1cc[c]cc1 + [CH2]P | 416
C-H: [CH2]c1ccc(CP)cc1 + [H] | 373
C-H: Cc1ccc([CH]P)cc1 + [H] | 363
P-H: Cc1ccc(C[PH])cc1 + [H] | 341
C-P: [CH2]c1ccc(C)cc1 + [PH2] | 247